# Effects of one substituent (calculated, gas phase, 298.15 K, from a machine-learned potential, ±0.02 eV)

## Bond dissociation enthalpy

substituent	molecule	product	bond dissociation enthalpy (eV)
benzyl	N#CC(O)(CCc1ccccc1)C(N)=O	N#CC([O])(CCc1ccccc1)C(N)=O + [H]	4.659
methyl	CCC(O)(C#N)C(N)=O	CCC([O])(C#N)C(N)=O + [H]	4.703
H	CC(O)(C#N)C(N)=O	CC([O])(C#N)C(N)=O + [H]	4.713
trifluoromethoxy	N#CC(O)(COC(F)(F)F)C(N)=O	N#CC([O])(COC(F)(F)F)C(N)=O + [H]	4.800
acetamido	CC(=O)NCC(O)(C#N)C(N)=O	CC(=O)NCC([O])(C#N)C(N)=O + [H]	4.841
acetyl	CC(=O)CC(O)(C#N)C(N)=O	CC(=O)CC([O])(C#N)C(N)=O + [H]	4.859

substituent	molecule	product	bond dissociation enthalpy (eV)
methylsulfonyl	CC(C)(CS(C)(=O)=O)C(N)=O	[CH3] + C[C](CS(C)(=O)=O)C(N)=O	3.433
aminomethyl	CC(C)(CCN)C(N)=O	[CH3] + C[C](CCN)C(N)=O	3.441
benzyl	CC(C)(CCc1ccccc1)C(N)=O	[CH3] + C[C](CCc1ccccc1)C(N)=O	3.442
carboxy	CC(C)(CC(=O)O)C(N)=O	[CH3] + C[C](CC(=O)O)C(N)=O	3.456
H	CC(C)(C)C(N)=O	[CH3] + C[C](C)C(N)=O	3.480
hydroxymethyl	CC(C)(CCO)C(N)=O	[CH3] + C[C](CCO)C(N)=O	3.481
acetyl	CC(=O)CC(C)(C)C(N)=O	C[C](CC(C)=O)C(N)=O + [CH3]	3.499
trifluoromethyl	CC(C)(CC(F)(F)F)C(N)=O	[CH3] + C[C](CC(F)(F)F)C(N)=O	3.501
mercapto	CC(C)(CS)C(N)=O	[CH3] + C[C](CS)C(N)=O	3.504
methyl	CCC(C)(C)C(N)=O	CC[C](C)C(N)=O + [CH3]	3.515
phenyl	CC(C)(Cc1ccccc1)C(N)=O	[CH3] + C[C](Cc1ccccc1)C(N)=O	3.538
chloro	CC(C)(CCl)C(N)=O	[CH3] + C[C](CCl)C(N)=O	3.548
formyl	CC(C)(CC=O)C(N)=O	[CH3] + C[C](CC=O)C(N)=O	3.554
amino	CC(C)(CN)C(N)=O	[CH3] + C[C](CN)C(N)=O	3.565
acetamido	CC(=O)NCC(C)(C)C(N)=O	C[C](CNC(C)=O)C(N)=O + [CH3]	3.567
nitro	CC(C)(C[N+](=O)[O-])C(N)=O	[CH3] + C[C](C[N+](=O)[O-])C(N)=O	3.570
ethynyl	C#CCC(C)(C)C(N)=O	C#CC[C](C)C(N)=O + [CH3]	3.574
cyano	CC(C)(CC#N)C(N)=O	[CH3] + C[C](CC#N)C(N)=O	3.598
hydroxy	CC(C)(CO)C(N)=O	[CH3] + C[C](CO)C(N)=O	3.605
fluoro	CC(C)(CF)C(N)=O	[CH3] + C[C](CF)C(N)=O	3.632

## Deprotonation enthalpy

substituent	molecule	product	deprotonation enthalpy (eV)
4-nitrophenyl	CN(C)C(=O)Cc1ccc([N+](=O)[O-])cc1	CN(C)C(=O)[CH-]c1ccc([N+](=O)[O-])cc1	14.720
nitro	CN(C)C(=O)C[N+](=O)[O-]	CN(C)C(=O)[CH-][N+](=O)[O-]	14.756
methylsulfonyl	CN(C)C(=O)CS(C)(=O)=O	CN(C)C(=O)[CH-]S(C)(=O)=O	15.090
4-pyridyl	CN(C)C(=O)Cc1ccncc1	CN(C)C(=O)[CH-]c1ccncc1	15.137
dihydroxyboryl	CN(C)C(=O)CB(O)O	CN(C)C(=O)[CH-]B(O)O	15.384
methylsulfinyl	CN(C)C(=O)CS(C)=O	CN(C)C(=O)[CH-]S(C)=O	15.416
2-furyl	CN(C)C(=O)Cc1ccco1	CN(C)C(=O)[CH-]c1ccco1	15.471
4-methoxyphenyl	COc1ccc(CC(=O)N(C)C)cc1	COc1ccc([CH-]C(=O)N(C)C)cc1	15.607
propynyl	CC#CCC(=O)N(C)C	CC#C[CH-]C(=O)N(C)C	15.711
trifluoromethoxy	CN(C)C(=O)COC(F)(F)F	CN(C)C(=O)[CH-]OC(F)(F)F	15.741
acetoxy	CC(=O)OCC(=O)N(C)C	CC(=O)O[CH-]C(=O)N(C)C	15.913
phenoxy	CN(C)C(=O)COc1ccccc1	CN(C)C(=O)[CH-]Oc1ccccc1	15.946
aminomethyl	CN(C)C(=O)CCN	CN(C)C(=O)[CH-]CN	16.097
allyl	C=CCCC(=O)N(C)C	C=CC[CH-]C(=O)N(C)C	16.111
tert-butyl	CN(C)C(=O)CC(C)(C)C	CN(C)C(=O)[CH-]C(C)(C)C	16.114
cyclobutyl	CN(C)C(=O)CC1CCC1	CN(C)C(=O)[CH-]C1CCC1	16.127
isopropyl	CC(C)CC(=O)N(C)C	CC(C)[CH-]C(=O)N(C)C	16.195
dimethylamino	CN(C)CC(=O)N(C)C	CN(C)[CH-]C(=O)N(C)C	16.215
fluoro	CN(C)C(=O)CF	CN(C)C(=O)[CH-]F	16.223
ethyl	CCCC(=O)N(C)C	CC[CH-]C(=O)N(C)C	16.240